Computed bond lengths and angles (gas phase, atoms numbered as in the SMILES, hydrogens last)

**FCC=C=CCl**

bond	length (Å)
F1-C2	1.388
C2-C3	1.495
C3=C4	1.307
C4=C5	1.303
C5-Cl6	1.733

angle	value (degrees)
F1-C2-C3	109.4
C2-C3-C4	122.6
C3-C4-C5	179.2
C4-C5-Cl6	122.3

**N#CC/C=C/B(O)O**

bond	length (Å)
N1#C2	1.156
C2-C3	1.461
C3-C4	1.505
C4=C5	1.336
C5-B6	1.558
B6-O7	1.361
B6-O8	1.366

angle	value (degrees)
N1-C2-C3	178.4
C2-C3-C4	113.2
C3-C4-C5	125.9
C4-C5-B6	121.6
C5-B6-O7	119.0
C5-B6-O8	123.0
O7-B6-O8	118.0